Bond dissociation enthalpies of COC(=O)n1ncnn1 (computed, gas phase, 298.15 K, machine-learned potential, ±0.5 kcal/mol)

bond: radicals formed, bond dissociation enthalpy (kcal/mol)
- C-H: COC(=O)n1n[c]nn1 + hydrogen atom ([H]), 121.8
- C-O: methoxy radical (C[O]) + O=[C]n1ncnn1, 102.2
- C-H: [CH2]OC(=O)n1ncnn1 + hydrogen atom ([H]), 100.8
- C-N: CO[C]=O + C1=N[N]N=N1, 98.7
- C-O: methyl radical ([CH3]) + [O]C(=O)n1ncnn1, 90.8